# Isomers (computed, isolated molecules, 298.15 K)

## C16H21N5O3 (±0.3 kcal/mol)

| isomer | enthalpy above the lowest of these (kcal/mol) |
| --- | --- |
| CCOc1cnc(/C=C/N2CNCC[C@@H](C(=O)O)C2)c2c[nH]nc12 | 0.0 |
| CCOc1cnc(/C=C\N2CNCC[C@@H](C(=O)O)C2)c2c[nH]nc12 | 3.5 |

## C6H9ClO (±0.18 kcal/mol)

| isomer | enthalpy above the lowest of these (kcal/mol) |
| --- | --- |
| CC(=O)/C=C(/C)CCl | 0.0 |
| CC(=O)/C=C(\C)CCl | 0.3 |

## C15H31N3OS3 (±0.3 kcal/mol)

| isomer | enthalpy above the lowest of these (kcal/mol) |
| --- | --- |
| CC[C@@H]1C[C@@H](SC[C@@]2(NN)SCNCC[C@]2(C)CO)CCS1 | 0.0 |
| CC[C@@H]1C[C@@H](SC[C@]2(NN)SCNCC[C@]2(C)CO)CCS1 | 0.6 |
| CC[C@@H]1C[C@@H](SC[C@@]2(NN)SCNCC[C@@]2(C)CO)CCS1 | 2.0 |
| CC[C@@H]1C[C@H](SC[C@@]2(NN)SCNCC[C@]2(C)CO)CCS1 | 5.5 |

## C10H10ClF3 (±0.6 kcal/mol)

| isomer | enthalpy above the lowest of these (kcal/mol) |
| --- | --- |
| Cc1ccc([C@@H](Cl)CC(F)(F)F)cc1 | 0.0 |
| CC[C@@H](Cl)c1ccc(C(F)(F)F)cc1 | 1.6 |
| FC(F)(F)c1ccc(CCCCl)cc1 | 1.9 |
| Cc1ccc(C[C@@H](Cl)C(F)(F)F)cc1 | 1.9 |

## C11H11NO4 (±0.3 kcal/mol)

| isomer | enthalpy above the lowest of these (kcal/mol) |
| --- | --- |
| COC(=O)[C@@H]1C(=O)N[C@H]1Oc1ccccc1 | 0.0 |
| COC(=O)[C@@H]1C(=O)N[C@@H]1Oc1ccccc1 | 2.7 |

## C18H17NO4S (±1 kcal/mol)

| isomer | enthalpy above the lowest of these (kcal/mol) |
| --- | --- |
| NS(=O)(=O)c1cc(CO)cc(COc2cccc3ccccc23)c1 | 0.0 |
| COc1cncc(Cc2cc(O)cc3cccc(S(C)(=O)=O)c23)c1 | 15.5 |

## C10H14O2 (±0.2 kcal/mol)

| isomer | enthalpy above the lowest of these (kcal/mol) |
| --- | --- |
| CC(=O)[C@@H](C=O)/C=C/C1CCC1 | 0.0 |
| CC(=O)[C@@H](C=O)/C=C\C1CCC1 | 0.6 |

## C6H7NO2S2 (±0.5 kcal/mol)

| isomer | enthalpy above the lowest of these (kcal/mol) |
| --- | --- |
| CS(=O)(=O)c1ccnc(S)c1 | 0.0 |
| CS(=O)(=O)c1cncc(S)c1 | 2.6 |
| C=Cc1nc(S(C)(=O)=O)cs1 | 11.7 |
| CO[C@@H]1OCc2ncsc2S1 | 12.4 |
| C=Cc1cc(S(C)(=O)=O)sn1 | 15.5 |
| O=[N+]([O-])CSCc1cccs1 | 55.6 |